# Geometry, computed (isolated molecules, Å, at the energy minimum)

## O=N[C@@H]([SiH3])Cc1ccco1, C6H9NO2Si

Rotational constants (GHz): 2.271, 0.691, 0.621

19
O=N[C@@H]([SiH3])Cc1ccco1
O -0.170 -0.799 3.484
N 0.684 -0.070 3.030
C 0.530 0.226 1.596
Si 1.979 -0.637 0.707
C -0.835 -0.132 1.015
C -0.896 0.156 -0.440
C -1.117 -0.616 -1.534
C -0.985 0.246 -2.672
C -0.693 1.472 -2.179
O -0.634 1.440 -0.819
H 0.745 1.295 1.509
H 3.223 -0.391 1.455
H 1.688 -2.081 0.654
H 2.085 -0.082 -0.653
H -1.611 0.417 1.553
H -1.036 -1.191 1.165
H -1.345 -1.667 -1.528
H -1.096 -0.014 -3.709
H -0.516 2.428 -2.635

## NCNC(=O)OCS, C3H8N2O2S

Rotational constants (GHz): 5.024, 0.752, 0.729

16
NCNC(=O)OCS
N 2.651 0.845 -0.326
C 2.123 -0.462 -0.032
N 0.851 -0.507 0.678
C -0.276 -0.088 0.067
O -0.355 0.236 -1.099
O -1.318 -0.073 0.932
C -2.564 0.279 0.337
S -3.331 -1.050 -0.602
H 2.765 1.391 0.516
H 2.015 1.341 -0.936
H 1.996 -0.991 -0.973
H 2.837 -1.011 0.577
H 0.818 -0.654 1.670
H -2.436 1.150 -0.297
H -3.225 0.499 1.167
H -2.551 -0.907 -1.678